# Fish of single atoms of Al and O, Al6O8, computed

Start (Å):
O (5.42, 0.00, 0.07); O (2.02, 1.80, -0.03); Al (0.33, 2.63, -0.06); O (-1.20, 1.66, -0.10); Al (-2.47, 0.43, 0.02); O (-4.27, -0.90, -0.00); Al (-5.43, -1.89, 0.00); O (-5.56, 0.04, -0.00); Al (-5.40, 1.95, 0.04); O (-4.06, 0.80, 0.03); Al (-1.18, -1.64, -0.01); O (0.26, -2.69, 0.05); Al (2.00, -1.67, 0.02); O (3.66, -0.79, -0.09)

Relaxed: Al6O8
Energy released: 24.7 eV, ±2%

Relaxed positions (Å):
O (3.12, -1.70, -0.20); O (1.61, 0.86, -0.17); Al (0.72, 2.26, 0.15); O (-0.96, 2.16, 0.31); Al (-2.41, 1.35, 0.27); O (-2.42, -0.38, 0.37); Al (-3.86, -1.54, 0.03); O (-5.24, -0.55, -0.03); Al (-5.42, 1.14, 0.02); O (-3.95, 2.01, 0.11); Al (-1.39, -1.85, 0.79); O (0.13, -1.66, 0.08); Al (1.51, -0.81, -0.30); O (2.68, -1.58, -1.49)

# Heart of single atoms of Al, Al20

Start (Å):
Al (0.04, 1.85, -0.00); Al (0.70, 3.41, -0.07); Al (2.19, 4.14, 0.02); Al (3.87, 4.16, -0.04); Al (5.23, 2.93, 0.11); Al (5.70, 1.34, 0.03); Al (5.33, -0.26, -0.01); Al (4.16, -1.57, 0.05); Al (2.84, -2.81, -0.03); Al (1.53, -4.04, 0.05); Al (0.38, -5.40, -0.00); Al (-1.52, -3.97, -0.03); Al (-2.81, -2.92, -0.05); Al (-4.08, -1.77, 0.06); Al (-5.18, -0.34, -0.04); Al (-5.75, 1.33, -0.10); Al (-5.31, 2.97, 0.10); Al (-4.07, 4.08, 0.05); Al (-2.30, 4.33, 0.09); Al (-0.82, 3.23, 0.03)

Relaxed: Al20
Energy released: 11502 kJ/mol, ±2%

# Ladder of single atoms of O and P, P8O8

Start (Å):
P 0.08 1.35 0.05
P 0.00 2.85 -0.03
P 0.08 4.24 0.09
P 0.02 5.73 0.05
P 0.02 7.10 -0.03
P -0.04 8.70 -0.01
O 3.07 0.00 0.17
O 3.02 1.45 -0.06
O 3.02 2.95 -0.03
O 3.08 4.43 0.03
O 3.10 5.69 -0.04
O 2.97 7.23 -0.02
O 3.09 8.76 0.02
P 1.51 1.68 -0.05
O 1.45 4.61 0.01
P 1.51 7.32 -0.03

Relaxed: P4O4, P4O2 and O2
Energy released: 2174 kcal/mol, ±2%